Calculated reaction enthalpies from bond strengths (gas phase, 298.15 K, bond dissociation enthalpies in kJ/mol, machine-learned potential, ±2 kJ/mol):

CCC(=O)OCC#N + hydrogen bromide, Br -> N#CCBr + propionic acid, CCC(=O)O; broken C-O in CCC(=O)OCC#N 321, Br-H in hydrogen bromide, Br 365; formed C-Br in N#CCBr 243, O-H in propionic acid, CCC(=O)O 459; ΔH 686 - 702 = -16 kJ/mol

CCC1CC=CCC1 + methane, C -> propane, CCC + cyclohexene, C1=CCCCC1; broken C-C in CCC1CC=CCC1 367, C-H in methane, C 438; formed C-C in propane, CCC 372, C-H in cyclohexene, C1=CCCCC1 413; ΔH 805 - 785 = 20 kJ/mol